Calculated bonds broken and formed (isolated molecules, 298.15 K, bond dissociation enthalpies in kJ/mol, ±2 kJ/mol)

C=NC(=O)CC(C)(C)C + chloromethane, CCl -> methane, C + C=NC(=O)C(Cl)C(C)(C)C: ΔH -15.0 kJ/mol
  broken: H-C in C=NC(=O)CC(C)(C)C 387.2, C-Cl in chloromethane, CCl 349.7
  formed: H-C in methane, C 438.0, C-Cl in C=NC(=O)C(Cl)C(C)(C)C 313.9